Computed tautomers (gas phase, 298.15 K, ±1.7 kJ/mol)

| tautomer A | tautomer B | ΔH (A to B) (kJ/mol) | ΔG (A to B) (kJ/mol) | B at equilibrium (%) |
| --- | --- | --- | --- | --- |
| [O-][N+](O)=C1CCCSCC1C#Cc1cn[nH]c1 | O=[N+]([O-])C1CCCSCC1C#Cc1cn[nH]c1 | -35.9 | -35.1 | >99 |
| [O-][N+](O)=C1CCNCS1 | O=[N+]([O-])C1CCNCS1 | -35.7 | -34.9 | >99 |
| [O-][N+](O)=C1CCOCN1 | O=[N+]([O-])C1CCOCN1 | -41.7 | -39.6 | >99 |
| [O-][N+](O)=C1CCSC1 | O=[N+]([O-])C1CCSC1 | -45.3 | -43.8 | >99 |